# Computed heats of reaction (gas phase, 298.15 K, machine-learned potential, ±0.03 eV)

reaction: heat of reaction (eV)
- CCCc1ccccc1 + 2-methylfuran (Cc1ccco1) -> c1ccc(CCCc2ccco2)cc1 + methane (C): -0.157
- Clc1ccccc1CCCCBr + hydrogen chloride (Cl) -> BrCCCCc1ccccc1 + chlorine (ClCl): 1.300
- ClCCCc1cccs1 + hydrogen bromide (Br) -> BrCCCc1cccs1 + hydrogen chloride (Cl): -0.098
- C=CC(Br)CC -> C#CC(Br)CC + hydrogen ([H][H]): 1.877
- C#CCC(Br)CCC + propene (C=CC) -> C#CCC(Br)CCC(=C)C + methane (C): -0.292
- C#CC=CCCCOC + hydrogen bromide (Br) -> C#CCC(Br)CCCOC: -0.658